Effects of one substituent (computed, isolated molecules, 298.15 K, ±0.02 eV)

Bond dissociation enthalpy

| substituent | molecule | product | bond dissociation enthalpy (eV) |
| --- | --- | --- | --- |
| acetamido | CC(=O)Nc1cocc1S | CC(=O)Nc1co[c]c1S + [H] | 5.223 |
| hydroxymethyl | OCc1cocc1S | OCc1co[c]c1S + [H] | 5.237 |
| formyl | O=Cc1cocc1S | O=Cc1co[c]c1S + [H] | 5.268 |
| methoxycarbonyl | COC(=O)c1cocc1S | COC(=O)c1co[c]c1S + [H] | 5.272 |
| trifluoromethyl | FC(F)(F)c1cocc1S | FC(F)(F)c1co[c]c1S + [H] | 5.274 |

Deprotonation enthalpy

| substituent | molecule | product | deprotonation enthalpy (eV) |
| --- | --- | --- | --- |
| cyano | N#CCC(=O)C[N+](=O)[O-] | N#CCC(=O)[CH-][N+](=O)[O-] | 13.783 |
| acetamido | CC(=O)NCC(=O)C[N+](=O)[O-] | CC(=O)NCC(=O)[CH-][N+](=O)[O-] | 14.003 |
| formyl | O=CCC(=O)C[N+](=O)[O-] | O=CCC(=O)[CH-][N+](=O)[O-] | 14.020 |
| methylperoxy | COOCC(=O)C[N+](=O)[O-] | COOCC(=O)[CH-][N+](=O)[O-] | 14.208 |
| methylthio | CSCC(=O)C[N+](=O)[O-] | CSCC(=O)[CH-][N+](=O)[O-] | 14.251 |

Proton affinity

| substituent | molecule | product | proton affinity (eV) |
| --- | --- | --- | --- |
| chloromethyl | CC(CCCl)OC(=O)CB(O)O | CC(CCCl)[OH+]C(=O)CB(O)O | 8.358 |
| ethynyl | C#CCC(C)OC(=O)CB(O)O | C#CCC(C)[OH+]C(=O)CB(O)O | 8.394 |
| cyclobutyl | CC(CC1CCC1)OC(=O)CB(O)O | CC(CC1CCC1)[OH+]C(=O)CB(O)O | 8.460 |
| phenoxy | CC(COc1ccccc1)OC(=O)CB(O)O | CC(COc1ccccc1)[OH+]C(=O)CB(O)O | 8.507 |
| dimethylamino | CC(CN(C)C)OC(=O)CB(O)O | CC(CN(C)C)[OH+]C(=O)CB(O)O | 8.633 |